## Effects of one substituent (computed, gas phase, 298.15 K, ±0.02 eV)

### Bond dissociation enthalpy

substituent: molecule | product | bond dissociation enthalpy (eV)
2-furyl: CCC(CC=O)c1ccco1 | CC[CH]c1ccco1 + [CH2]C=O | 2.944
silyl: CCC([SiH3])CC=O | CC[CH][SiH3] + [CH2]C=O | 3.374
carbamoyl: CCC(CC=O)C(N)=O | CC[CH]C(N)=O + [CH2]C=O | 3.416
isopropyl: CCC(CC=O)C(C)C | CC[CH]C(C)C + [CH2]C=O | 3.470
bromo: CCC(Br)CC=O | CC[CH]Br + [CH2]C=O | 3.552
H: CCCCC=O | [CH2]CC + [CH2]C=O | 3.581
trifluoromethyl: CCC(CC=O)C(F)(F)F | CC[CH]C(F)(F)F + [CH2]C=O | 3.582

### Loss of water

substituent: molecule | product | reaction enthalpy (eV)
isopropyl: CC(C)CC(S)CO | C=C(S)CC(C)C + O | 0.317
mercapto: OCC(S)CS | C=C(S)CS + O | 0.323
4-methoxyphenyl: COc1ccc(CC(S)CO)cc1 | C=C(S)Cc1ccc(OC)cc1 + O | 0.339
trifluoromethyl: OCC(S)CC(F)(F)F | C=C(S)CC(F)(F)F + O | 0.347
H: CC(S)CO | C=C(C)S + O | 0.362
hydroxy: OCC(S)CO | C=C(S)CO + O | 0.409